Computed conformers of Cc1ccc(CC(=O)/C=C(\O)C(F)F)cc1 (gas phase, atoms numbered as in the SMILES, hydrogens last, ±0.4 kJ/mol):

| conformer | shape | energy above the lowest (kJ/mol) |
| --- | --- | --- |
| 1 | C4-C5-C6-C7 -68°; C5-C6-C7-O8 113°; C6-C7-C9-C10 180°; C9-C10-O11-H25 1°; C9-C10-C12-F13 -110°; hydrogen bond O11-H···O8 1.68 Å | 0.0 |
| 2 | C4-C5-C6-C7 -70°; C5-C6-C7-O8 119°; C6-C7-C9-C10 -179°; C9-C10-O11-H25 1°; C9-C10-C12-F13 7°; hydrogen bond O11-H···O8 1.68 Å | 0.1 |
| 3 | C4-C5-C6-C7 -67°; C5-C6-C7-O8 119°; C6-C7-C9-C10 -179°; C9-C10-O11-H25 1°; C9-C10-C12-F13 8°; hydrogen bond O11-H···O8 1.68 Å | 0.1 |
| 4 | C4-C5-C6-C7 113°; C5-C6-C7-O8 119°; C6-C7-C9-C10 179°; C9-C10-O11-H25 -1°; C9-C10-C12-F13 -9°; hydrogen bond O11-H···O8 1.67 Å | 0.4 |
| 5 | C4-C5-C6-C7 -70°; C5-C6-C7-O8 116°; C6-C7-C9-C10 180°; C9-C10-O11-H25 -1°; C9-C10-C12-F13 110°; hydrogen bond O11-H···O8 1.68 Å | 0.4 |